**Computed isomers (isolated molecules, 298.15 K)**

**C4H3ClN2O (±0.18 kcal/mol)**

isomer: relative enthalpy (kcal/mol)
- N#C[C@H]1NC(=O)[C@@H]1Cl: 0.0
- N#C[C@H]1NC(=O)[C@H]1Cl: 1.0

**C6H7NO4 (±0.2 kcal/mol)**

- C=CCC(=O)O/N=C/C(=O)O: 0.0
- C=CCC(=O)O/N=C\C(=O)O: 3.8

**C8H11NO4 (±0.6 kcal/mol)**

- CC(=O)NC(=O)CCC(=O)[C@H]1CO1: 0.0
- COC(=O)CC(=O)O/N=C/C1CC1: 39.7